Heats of reaction, calculated (gas phase, 298.15 K, ±3 kJ/mol)

reaction	type	reaction enthalpy (kJ/mol)
C=Cc1ncn(CO)n1 + O (water) -> OCCc1ncn(CO)n1	addition of water to the C=C bond	-38.5
CSc1nc(C#N)cs1 + OO (hydrogen peroxide) -> CS(=O)c1nc(C#N)cs1 + O (water)	oxidation of the sulfur atom with hydrogen peroxide	-194.8
C#Cc1cccc(C(=O)OCCO)c1 -> C#Cc1cccc(C(=O)OC=C)c1 + O (water)	loss of water	38.2